Conformers of O=C/C=C\OCB(O)O (computed, isolated molecules, atoms numbered as in the SMILES, hydrogens last, ±0.004 eV):

conformer: shape, energy above the lowest (eV)
1: O1-C2-C3-C4 -180°; C3-C4-O5-C6 -179°; C4-O5-C6-B7 -179°; O5-C6-B7-O8 1°; C6-B7-O8-H15 0°, 0.000
2: O1-C2-C3-C4 -180°; C3-C4-O5-C6 178°; C4-O5-C6-B7 -82°; O5-C6-B7-O8 173°; C6-B7-O8-H15 178°, 0.062
3: O1-C2-C3-C4 179°; C3-C4-O5-C6 -178°; C4-O5-C6-B7 179°; O5-C6-B7-O8 1°; C6-B7-O8-H15 0°, 0.134